Bond strengths (calculated, isolated molecules, 298.15 K, ±2 kJ/mol)

**O=C(O)c1ccc(F)nn1**

| bond | radicals formed | bond dissociation enthalpy (kJ/mol) |
| --- | --- | --- |
| C-F | O=C(O)c1cc[c]nn1 + [F] (fluorine atom) | 527 |
| C-H | O=C(O)c1[c]cc(F)nn1 + [H] (hydrogen atom) | 483 |
| C-H | O=C(O)c1c[c]c(F)nn1 + [H] (hydrogen atom) | 479 |
| O-H | [O]C(=O)c1ccc(F)nn1 + [H] (hydrogen atom) | 476 |
| C-O | O=[C]c1ccc(F)nn1 + [OH] (hydroxyl radical) | 473 |
| C-C | O=[C]O + Fc1cc[c]nn1 | 434 |

**O=Cc1ccc(-c2ccccc2)nn1**

| bond | radicals formed | bond dissociation enthalpy (kJ/mol) |
| --- | --- | --- |
| C-C | O=Cc1cc[c]nn1 + [c]1ccccc1 (phenyl radical) | 488 |
| C-H | O=Cc1[c]cc(-c2ccccc2)nn1 + [H] (hydrogen atom) | 475 |
| C-H | O=Cc1ccc(-c2cc[c]cc2)nn1 + [H] (hydrogen atom) | 473 |
| C-H | O=Cc1ccc(-c2c[c]ccc2)nn1 + [H] (hydrogen atom) | 472 |
| C-H | O=Cc1ccc(-c2[c]cccc2)nn1 + [H] (hydrogen atom) | 466 |
| C-H | O=Cc1c[c]c(-c2ccccc2)nn1 + [H] (hydrogen atom) | 462 |
| C-C | [CH]=O (formyl radical) + [c]1ccc(-c2ccccc2)nn1 | 400 |
| C-H | O=[C]c1ccc(-c2ccccc2)nn1 + [H] (hydrogen atom) | 393 |

**O=Cc1ccc(C(=O)O)nn1**

| bond | radicals formed | bond dissociation enthalpy (kJ/mol) |
| --- | --- | --- |
| C-H | O=Cc1c[c]c(C(=O)O)nn1 + [H] (hydrogen atom) | 482 |
| C-H | O=Cc1[c]cc(C(=O)O)nn1 + [H] (hydrogen atom) | 481 |
| O-H | [O]C(=O)c1ccc(C=O)nn1 + [H] (hydrogen atom) | 476 |
| C-O | O=[C]c1ccc(C=O)nn1 + [OH] (hydroxyl radical) | 473 |
| C-C | O=Cc1cc[c]nn1 + O=[C]O | 429 |
| C-C | [CH]=O (formyl radical) + O=C(O)c1cc[c]nn1 | 396 |
| C-H | O=[C]c1ccc(C(=O)O)nn1 + [H] (hydrogen atom) | 395 |

**O=Cc1ccc(C(F)(F)F)nn1**

| bond | radicals formed | bond dissociation enthalpy (kJ/mol) |
| --- | --- | --- |
| C-F | O=Cc1ccc([C](F)F)nn1 + [F] (fluorine atom) | 488 |
| C-H | O=Cc1[c]cc(C(F)(F)F)nn1 + [H] (hydrogen atom) | 479 |
| C-H | O=Cc1c[c]c(C(F)(F)F)nn1 + [H] (hydrogen atom) | 474 |
| C-C | O=Cc1cc[c]nn1 + F[C](F)F | 433 |
| C-C | [CH]=O (formyl radical) + FC(F)(F)c1cc[c]nn1 | 397 |
| C-H | O=[C]c1ccc(C(F)(F)F)nn1 + [H] (hydrogen atom) | 395 |

**O=Cc1ccc(C=O)nn1**

| bond | radicals formed | bond dissociation enthalpy (kJ/mol) |
| --- | --- | --- |
| C-H | O=Cc1[c]cc(C=O)nn1 + [H] (hydrogen atom) | 478 |
| C-C | [CH]=O (formyl radical) + O=Cc1cc[c]nn1 | 395 |
| C-H | O=[C]c1ccc(C=O)nn1 + [H] (hydrogen atom) | 395 |

**O=Cc1ccc(Cl)nn1**

| bond | radicals formed | bond dissociation enthalpy (kJ/mol) |
| --- | --- | --- |
| C-H | O=Cc1[c]cc(Cl)nn1 + [H] (hydrogen atom) | 477 |
| C-H | O=Cc1c[c]c(Cl)nn1 + [H] (hydrogen atom) | 474 |
| C-C | [CH]=O (formyl radical) + Clc1cc[c]nn1 | 399 |
| C-H | O=[C]c1ccc(Cl)nn1 + [H] (hydrogen atom) | 394 |
| C-Cl | O=Cc1cc[c]nn1 + [Cl] (chlorine atom) | 389 |